**Computed isomers (isolated molecules, 298.15 K)**

C8H17N3 (±0.5 kcal/mol)

| isomer | enthalpy above the lowest of these (kcal/mol) |
| --- | --- |
| CN[C@]12CC[C@H](N)[C@H]1CNC2 | 0.0 |
| NN[C@H]1CCC[C@H]2CNC[C@H]21 | 15.4 |
| C1CCN[C@H]2NCN[C@H]2CC1 | 5.3 |

C10H11FN2O (±0.2 kcal/mol)

| isomer | enthalpy above the lowest of these (kcal/mol) |
| --- | --- |
| C/N=C(/Cc1ccc(F)cc1)C(N)=O | 5.2 |
| C/N=C(\Cc1ccc(F)cc1)C(N)=O | 0.0 |

C6H12ClNOS (±0.5 kcal/mol)

| isomer | enthalpy above the lowest of these (kcal/mol) |
| --- | --- |
| CS[C@H](Cl)CCNC(C)=O | 1.1 |
| CC[C@H](SC)C(=O)NCCl | 1.4 |
| CSCC[C@H](Cl)NC(C)=O | 0.0 |
| CCN(O)[C@H]1SCC[C@@H]1Cl | 44.5 |
| CS[C@H]1CN(CCO)[C@@H]1Cl | 40.5 |

C12H12F3NO (±0.3 kcal/mol)

| isomer | enthalpy above the lowest of these (kcal/mol) |
| --- | --- |
| C=C[C@H](N/C=C\Oc1ccccc1)C(F)(F)F | 0.0 |
| C=C[C@H](N/C=C/Oc1ccccc1)C(F)(F)F | 3.2 |

C9H15NO2 (±0.2 kcal/mol)

| isomer | enthalpy above the lowest of these (kcal/mol) |
| --- | --- |
| NC(=O)[C@H]1C=CCC[C@H]1CCO | 0.0 |
| NC(=O)[C@H]1C=CCC[C@@H]1CCO | 0.4 |

C4H5O5P (±0.5 kcal/mol)

| isomer | enthalpy above the lowest of these (kcal/mol) |
| --- | --- |
| C#CCC(=O)OP(=O)(O)O | 12.1 |
| 2-phosphonooxyfuran (O=P(O)(O)Oc1ccco1) | 0.0 |